Ge clusters, the lowest found of each size (errors not measured), computed

- Ge3: shape flat, energy per atom above Ge14 103 kJ/mol
- Ge4: shape flat, energy per atom above Ge14 57 kJ/mol
- Ge5: shape round, energy per atom above Ge14 38 kJ/mol
- Ge6: shape compact, energy per atom above Ge14 21 kJ/mol
- Ge7: shape compact, energy per atom above Ge14 10 kJ/mol
- Ge8: shape compact, energy per atom above Ge14 19 kJ/mol
- Ge9: shape round, energy per atom above Ge14 10 kJ/mol
- Ge10: shape round, energy per atom above Ge14 0 kJ/mol
- Ge11: shape compact, energy per atom above Ge14 7 kJ/mol
- Ge12: shape long, energy per atom above Ge14 6 kJ/mol
- Ge13: shape compact, energy per atom above Ge14 5 kJ/mol
- Ge14: shape compact, energy per atom above Ge14 0 kJ/mol

P10 clusters (machine-learned potential, ±0.05 eV)

| isomer | shape | neighbours per atom | mean bond (Å) | relative energy (eV) |
| --- | --- | --- | --- | --- |
| A | long | 3.0 | 2.21 | 0.0 |
| B | compact | 2.8 | 2.20 | 0.1 |
| C | compact | 3.0 | 2.22 | 0.3 |
| D | compact | 2.8 | 2.21 | 0.6 |
| E | round | 3.0 | 2.23 | 0.7 |
| F | compact | 3.0 | 2.21 | 0.8 |
| G | compact | 2.8 | 2.20 | 0.9 |
| H | compact | 2.6 | 2.19 | 1.0 |

Isomer A (Å):
P -2.339 -0.734 0.167
P 1.671 0.222 -1.844
P -0.173 1.369 -1.494
P -0.771 0.767 0.527
P 1.551 -1.654 -0.689
P 2.641 0.092 0.134
P -1.478 0.164 -2.791
P -1.912 -1.734 -1.752
P -3.363 -0.060 -1.667
P 0.810 -0.641 1.125

Isomer B (Å):
10
P10
P      -0.511     -0.337     -1.902
P       0.171     -2.602      0.486
P       1.646     -0.968      0.686
P      -1.527     -1.548     -0.396
P       0.728     -1.839     -2.889
P      -0.561     -4.580     -1.964
P      -1.011     -3.065     -3.564
P      -2.255     -3.166     -1.728
P       1.179     -3.350     -1.300
P       1.229      0.410     -0.763

Isomer C (Å):
P (-0.51, 0.86, 1.85); P (-0.10, 1.58, -1.53); P (1.24, -1.48, -0.11); P (1.49, 0.21, 1.27); P (-0.73, -2.32, 0.40); P (-1.54, -1.15, 2.06); P (1.22, -0.13, -1.90); P (-2.38, -0.95, -0.02); P (1.85, 1.54, -0.51); P (-1.64, 1.17, -0.01)